Computed isomers (isolated molecules, 298.15 K):

**C12H14N4O (±0.7 kcal/mol)**

isomer: ΔH relative to the lowest isomer listed (kcal/mol)
CC(=O)Nc1cc(N)c2cnc(N)c(C)c2c1: 0.0
CC(=O)Nc1cc2cc(N)c(CN)cc2cn1: 2.0
N#Cc1ccc2c(c1C(N)=O)C[C@H](CN)CN2: 16.2
CC(C)(C)c1cnccc1Oc1cnncn1: 63.9

**C7H10O2 (±0.19 kcal/mol)**

C=C[C@H]1C[C@@H](C=O)CO1: 0.0
C=C[C@H]1C[C@H](C=O)CO1: 0.2

**C5H13NOSi (±0.4 kcal/mol)**

C[Si](C)(C)[C@H]1N[C@H]1O: 0.0
CN(/C=C/[SiH3])CCO: 24.9
CN(/C=C/CO)C[SiH3]: 32.5

**C14H19N6O3P (±0.3 kcal/mol)**

CCO[C@H](OC)[P@@](C)c1cnc(C)nc1C(=O)Nc1ccnnn1: 0.0
CCO[C@H](OC)[P@](C)c1cnc(C)nc1C(=O)Nc1ccnnn1: 0.6

**C15H18N5O2P (±0.3 kcal/mol)**

C=CCc1ccc(NC(C)=O)c(/C(=N\c2nnon2)P(C)C)c1: 0.0
C=CCc1ccc(NC(C)=O)c(/C(=N/c2nnon2)P(C)C)c1: 1.3

**C9H12BN5O5 (±0.3 kcal/mol)**

C#CN1c2[nH]nnc2C[C@](B(O)O)([N+](=O)[O-])[C@H]1OCC: 0.0
C#CN1c2[nH]nnc2C[C@](B(O)O)([N+](=O)[O-])[C@@H]1OCC: 2.3